Isomers of C8H14N4O2S (calculated, isolated molecules, 298.15 K, from a machine-learned potential, ±1 kJ/mol)

isomer: enthalpy above the lowest of these (kJ/mol)
C[C@@H]1N[C@@H]1CSc1coc(N(O)CN)n1: 0
C[C@@H]1N[C@H]1CSc1coc(N(O)CN)n1: 5